Computed positions (Å), relaxed molecules. Atoms in no particular order

23
C7H11NO4
N -0.250 -2.000 -1.573
C -1.731 0.019 -1.593
C 2.493 0.423 0.291
H -1.251 -0.291 1.278
H 3.490 0.035 0.509
H -2.509 -0.646 -1.970
H -2.698 -1.124 0.725
C -0.476 -0.770 -1.359
H -1.551 0.801 -2.329
C 1.693 -0.610 -0.459
C -2.251 0.691 -0.325
H 2.624 1.328 -0.299
O 1.010 0.134 2.171
H -2.847 0.370 1.693
H 1.465 -1.472 0.164
C 1.850 0.781 1.604
O -2.643 1.834 -0.358
O 0.472 0.030 -0.839
H 2.215 -0.954 -1.350
H 1.898 2.077 2.944
H -1.076 -2.445 -1.957
O 2.346 1.928 2.103
C -2.273 -0.141 0.927

Bonds of each atom but hydrogen, with their lengths:
N1: C8 1.269, H21 1.014
C2: H6 1.091, C8 1.501, H9 1.089, C11 1.526
C3: H5 1.092, C10 1.507, H12 1.088, C16 1.505
C8: N1 1.269, C2 1.501, O18 1.345
C10: C3 1.507, H15 1.088, O18 1.430, H19 1.088
C11: C2 1.526, O17 1.209, C23 1.503
O13: C16 1.202
C16: C3 1.505, O13 1.202, O22 1.346
O17: C11 1.209
O18: C8 1.345, C10 1.430
O22: C16 1.346, H20 0.964
C23: H4 1.091, H7 1.090, C11 1.503, H14 1.085

Double bonds: N1=C8, C11=O17, O13=C16

SMILES: CC(=O)CC(=N)OCCC(=O)O

Atoms in the order of the SMILES: C23, C11, O17, C2, C8, N1, O18, C10, C3, C16, O13, O22

29
C13H14FN
C 2.306 0.961 0.727
C -1.326 -1.857 -0.976
H 2.733 1.322 -1.821
F -4.303 -0.658 -2.622
C -0.618 -0.669 -0.797
H -2.867 1.451 -2.233
C -0.014 0.316 3.193
H -0.593 -1.394 4.564
C -2.574 -1.864 -1.587
H 3.371 1.042 0.528
C 2.246 0.375 -1.595
H 0.183 2.355 2.804
H -0.233 1.384 1.404
H 1.538 0.158 -2.393
H -0.899 -2.791 -0.635
C 0.387 1.408 2.302
C -0.320 -0.596 3.920
N 1.534 0.474 -0.335
C 0.710 -0.697 -0.074
H 3.004 -0.419 -1.580
H -3.131 -2.777 -1.732
H 0.536 -0.773 0.998
C -1.177 0.521 -1.253
H 2.562 1.671 2.661
C 1.842 1.355 1.920
H -0.623 1.442 -1.128
H 1.250 -1.610 -0.365
C -3.099 -0.661 -2.023
C -2.423 0.534 -1.872

Bonds of each atom but hydrogen, with their lengths:
C1: H10 1.086, N18 1.400, C25 1.339
C2: C5 1.395, C9 1.390, H15 1.082
F4: C28 1.345
C5: C2 1.395, C19 1.512, C23 1.392
C7: C16 1.465, C17 1.206
C9: C2 1.390, H21 1.079, C28 1.383
C11: H3 1.089, H14 1.089, N18 1.451, H20 1.098
C16: C7 1.465, H12 1.091, H13 1.092, C25 1.505
C17: C7 1.206, H8 1.061
N18: C1 1.400, C11 1.451, C19 1.455
C19: C5 1.512, N18 1.455, H22 1.089, H27 1.100
C23: C5 1.392, H26 1.082, C29 1.391
C25: C1 1.339, C16 1.505, H24 1.080
C28: F4 1.345, C9 1.383, C29 1.381
C29: H6 1.081, C23 1.391, C28 1.381

Double bond: C1=C25
Triple bond: C7#C17
Aromatic bonds: C2:C5, C2:C9, C5:C23, C9:C28, C23:C29, C28:C29

SMILES: C#CC/C=C\N(C)Cc1ccc(F)cc1

Atoms in the order of the SMILES: C17, C7, C16, C25, C1, N18, C11, C19, C5, C23, C29, C28, F4, C9, C2

19
C7H8O4
H -3.693 -1.403 1.275
H 3.653 -0.206 -0.583
O -3.190 -1.152 2.066
C -2.186 -0.160 0.135
H -1.197 0.829 -1.463
O 0.072 -1.476 -0.009
H 0.884 2.201 -1.050
C 1.722 1.532 -0.925
C 1.568 0.258 -0.548
C 0.217 -0.303 -0.294
H 2.591 -1.559 -1.020
O -1.396 0.145 2.381
C -2.196 -0.374 1.654
C -1.011 0.590 -0.417
C 2.707 -0.697 -0.366
H 2.724 -1.077 0.653
H 2.705 1.936 -1.120
O -3.107 -0.590 -0.520
H -0.864 1.508 0.150

Bonds of each atom but hydrogen, with their lengths:
O3: H1 0.970, C13 1.328
C4: C13 1.534, C14 1.499, O18 1.209
O6: C10 1.216
C8: H7 1.080, C9 1.338, H17 1.081
C9: C8 1.338, C10 1.485, C15 1.497
C10: O6 1.216, C9 1.485, C14 1.523
O12: C13 1.199
C13: O3 1.328, C4 1.534, O12 1.199
C14: C4 1.499, H5 1.089, C10 1.523, H19 1.089
C15: H2 1.088, C9 1.497, H11 1.088, H16 1.088
O18: C4 1.209

Double bonds: C4=O18, O6=C10, C8=C9, O12=C13

SMILES: C=C(C)C(=O)CC(=O)C(=O)O

Atoms in the order of the SMILES: C8, C9, C15, C10, O6, C14, C4, O18, C13, O12, O3